## Reaction enthalpies from bond strengths (calculated, isolated molecules, 298.15 K, bond dissociation enthalpies in kJ/mol, machine-learned potential, ±3 kJ/mol)

CC(=O)Nc1cncc(Cc2ccccc2)c1 + Br (hydrogen bromide) -> CC(=O)Nc1cncc(Br)c1 + Cc1ccccc1 (toluene); broken C-C in CC(=O)Nc1cncc(Cc2ccccc2)c1 382, Br-H in Br (hydrogen bromide) 365; formed C-Br in CC(=O)Nc1cncc(Br)c1 341, C-H in Cc1ccccc1 (toluene) 375; ΔH 747 - 716 = 31 kJ/mol

CC(=O)Nc1cncc(NC(C)=O)c1 + OO (hydrogen peroxide) -> CC(=O)NO + CC(=O)Nc1cncc(O)c1; broken N-C in CC(=O)Nc1cncc(NC(C)=O)c1 459, O-O in OO (hydrogen peroxide) 210; formed N-O in CC(=O)NO 294, C-O in CC(=O)Nc1cncc(O)c1 467; ΔH 669 - 761 = -92 kJ/mol